# Calculated conformers (isolated molecules, atoms numbered as in the SMILES, hydrogens last, ±0.4 kJ/mol)

## C=C[C@@H](C[C@H](C=C)[Si](C)(C)C)P(C)C

conformer  shape                                                                                       relative energy (kJ/mol)
1          C1-C2-C3-C4 123°; C2-C3-C4-C5 -65°; C3-C4-C5-C6 -63°; C4-C5-C6-C7 132°; C4-C5-Si8-C9 64°    0.0
2          C1-C2-C3-C4 -25°; C2-C3-C4-C5 -66°; C3-C4-C5-C6 -61°; C4-C5-C6-C7 132°; C4-C5-Si8-C9 67°    4.3
3          C1-C2-C3-C4 -22°; C2-C3-C4-C5 -69°; C3-C4-C5-C6 -70°; C4-C5-C6-C7 -21°; C4-C5-Si8-C9 176°   6.6
4          C1-C2-C3-C4 121°; C2-C3-C4-C5 -69°; C3-C4-C5-C6 -68°; C4-C5-C6-C7 -23°; C4-C5-Si8-C9 -63°   9.8
5          C1-C2-C3-C4 -18°; C2-C3-C4-C5 -173°; C3-C4-C5-C6 -174°; C4-C5-C6-C7 -17°; C4-C5-Si8-C9 41°  11.7

## C=C[C@H](C[C@H](C=C)P(C)C)[Si](C)(C)C

conformer  shape                                                                                       relative energy (kJ/mol)
1          C1-C2-C3-C4 -132°; C2-C3-C4-C5 63°; C3-C4-C5-C6 -167°; C4-C5-C6-C7 134°; C4-C5-P8-C9 -174°  0.0
2          C1-C2-C3-C4 18°; C2-C3-C4-C5 169°; C3-C4-C5-C6 -61°; C4-C5-C6-C7 133°; C4-C5-P8-C9 -68°     2.5
3          C1-C2-C3-C4 19°; C2-C3-C4-C5 167°; C3-C4-C5-C6 -59°; C4-C5-C6-C7 137°; C4-C5-P8-C9 -177°    3.4
4          C1-C2-C3-C4 15°; C2-C3-C4-C5 66°; C3-C4-C5-C6 -138°; C4-C5-C6-C7 125°; C4-C5-P8-C9 -63°     6.4
5          C1-C2-C3-C4 -140°; C2-C3-C4-C5 68°; C3-C4-C5-C6 -72°; C4-C5-C6-C7 139°; C4-C5-P8-C9 -178°   8.1

## C=C[C@H](C[C@H](C=C)[Si](C)(C)C)c1ccc(C)cc1

conformer  shape                                                                                       relative energy (kJ/mol)
1          C1-C2-C3-C4 3°; C2-C3-C4-C5 176°; C3-C4-C5-C6 -63°; C4-C5-C6-C7 134°; C4-C5-Si8-C9 67°      0.0
2          C1-C2-C3-C4 2°; C2-C3-C4-C5 175°; C3-C4-C5-C6 -64°; C4-C5-C6-C7 134°; C4-C5-Si8-C9 -173°    0.2
3          C1-C2-C3-C4 -124°; C2-C3-C4-C5 63°; C3-C4-C5-C6 -169°; C4-C5-C6-C7 -18°; C4-C5-Si8-C9 -82°  10.8
4          C1-C2-C3-C4 6°; C2-C3-C4-C5 70°; C3-C4-C5-C6 -141°; C4-C5-C6-C7 -23°; C4-C5-Si8-C9 66°      10.9

## C=C[C@H](C[C@H](C=C)[Si](C)(C)C)c1ccco1

conformer  shape                                                                                       relative energy (kJ/mol)
1          C1-C2-C3-C4 -113°; C2-C3-C4-C5 177°; C3-C4-C5-C6 -65°; C4-C5-C6-C7 129°; C4-C5-Si8-C9 -62°  0.0
2          C1-C2-C3-C4 116°; C2-C3-C4-C5 167°; C3-C4-C5-C6 -67°; C4-C5-C6-C7 130°; C4-C5-Si8-C9 -173°  3.0
3          C1-C2-C3-C4 1°; C2-C3-C4-C5 177°; C3-C4-C5-C6 -66°; C4-C5-C6-C7 -23°; C4-C5-Si8-C9 179°     4.2
4          C1-C2-C3-C4 3°; C2-C3-C4-C5 175°; C3-C4-C5-C6 -68°; C4-C5-C6-C7 128°; C4-C5-Si8-C9 -175°    5.4
5          C1-C2-C3-C4 1°; C2-C3-C4-C5 170°; C3-C4-C5-C6 -70°; C4-C5-C6-C7 -20°; C4-C5-Si8-C9 -64°     8.4